Conformers of C1C[C@@H]2C[C@@H]3CCOCC[C@@H]3S[C@H]2CN1 (computed, gas phase, atoms numbered as in the SMILES, hydrogens last, machine-learned potential, ±0.4 kJ/mol)

| conformer | shape | relative energy (kJ/mol) |
| --- | --- | --- |
| 1 | C4 on C3 equatorial; S12 on C13 equatorial; C2 on C3 equatorial; C6 on C5 equatorial; C10 on C11 axial; C14 on C13 equatorial | 0.00 |
| 2 | C4 on C3 equatorial; S12 on C13 equatorial; C2 on C3 equatorial; C6 on C5 equatorial; C10 on C11 axial; C14 on C13 equatorial | 1.62 |
| 3 | C4 on C3 equatorial; S12 on C13 equatorial; C2 on C3 equatorial; C6 on C5 equatorial; C10 on C11 axial; C14 on C13 equatorial | 10.73 |
| 4 | differs in other angles | 28.96 |
| 5 | differs in other angles | 29.21 |